# Calculated geometry and vibrations (gas phase, Å, at the energy minimum)

## CC[C@@H](Cl)CC(C)=O, C6H11ClO

Frequencies (harmonic, cm-1): 39, 88, 96, 103, 166, 217, 240, 279, 327, 387, 475, 490, 582, 701, 807, 813, 862, 914, 966, 1021, 1054, 1090, 1135, 1150, 1186, 1240, 1255, 1317, 1342, 1375, 1399, 1413, 1421, 1457, 1474, 1484, 1486, 1506, 1515, 1772, 3038, 3040, 3044, 3046, 3080, 3086, 3114, 3116, 3120, 3133, 3165
Zero-point energy: 422.4 kJ/mol
Entropy at 298.15 K (vibrations below 60 cm^-1 counted as 60): 414.1 J/(mol K)
Rotational constants (GHz): 2.548, 0.968, 0.765

19
CC[C@@H](Cl)CC(C)=O
C -1.966 -2.033 -0.618
C -0.843 -1.264 0.059
C -1.009 0.242 -0.018
Cl -2.478 0.743 0.902
C 0.175 1.002 0.545
C 1.405 0.928 -0.338
C 2.670 1.499 0.246
O 1.368 0.456 -1.453
H -2.924 -1.828 -0.143
H -2.042 -1.755 -1.669
H -1.784 -3.105 -0.567
H 0.106 -1.501 -0.425
H -0.761 -1.550 1.110
H -1.193 0.549 -1.044
H 0.422 0.642 1.546
H -0.075 2.060 0.659
H 3.469 1.451 -0.486
H 2.509 2.531 0.558
H 2.950 0.934 1.136

## CC[C@@H](Cl)CCC1CCC1, C9H17Cl

Frequencies (harmonic, cm-1): 35, 50, 85, 104, 140, 164, 211, 220, 245, 305, 362, 407, 460, 501, 625, 643, 763, 775, 792, 818, 908, 921, 936, 945, 967, 991, 1011, 1048, 1074, 1074, 1124, 1134, 1152, 1155, 1203, 1215, 1252, 1258, 1261, 1267, 1272, 1286, 1294, 1319, 1336, 1350, 1382, 1401, 1416, 1420, 1475, 1482, 1486, 1490, 1500, 1505, 1515, 1518, 3014, 3018, 3030, 3030, 3043, 3048, 3054, 3057, 3066, 3068, 3078, 3086, 3111, 3114, 3117, 3132, 3134
Zero-point energy: 641.5 kJ/mol
Entropy at 298.15 K (vibrations below 60 cm^-1 counted as 60): 449.7 J/(mol K)
Rotational constants (GHz): 2.699, 0.424, 0.401

27
CC[C@@H](Cl)CCC1CCC1
C -3.843 -0.742 2.108
C -2.362 -0.932 1.820
C -1.841 -0.089 0.671
Cl -2.014 1.661 1.083
C -0.392 -0.387 0.332
C 0.133 0.340 -0.897
C 1.567 -0.026 -1.206
C 2.677 0.422 -0.225
C 3.587 0.681 -1.446
C 2.313 0.750 -2.315
H -4.056 0.285 2.395
H -4.164 -1.395 2.917
H -4.441 -0.978 1.228
H -1.768 -0.711 2.709
H -2.169 -1.975 1.558
H -2.468 -0.224 -0.211
H 0.228 -0.153 1.201
H -0.319 -1.467 0.170
H 0.068 1.419 -0.738
H -0.502 0.107 -1.757
H 1.656 -1.100 -1.389
H 3.018 -0.284 0.530
H 2.396 1.358 0.262
H 4.180 -0.200 -1.687
H 4.237 1.551 -1.423
H 1.937 1.772 -2.378
H 2.342 0.319 -3.314

## CC[C@@H](Cl)CCOc1ccccc1, C11H15ClO

Frequencies (harmonic, cm-1): 29, 37, 47, 89, 113, 172, 205, 231, 238, 242, 310, 387, 420, 425, 457, 495, 516, 615, 622, 634, 703, 765, 783, 822, 831, 888, 900, 923, 961, 978, 996, 1014, 1044, 1052, 1060, 1087, 1105, 1117, 1138, 1160, 1171, 1194, 1231, 1270, 1276, 1282, 1321, 1331, 1346, 1359, 1386, 1412, 1420, 1428, 1467, 1485, 1492, 1505, 1515, 1520, 1537, 1637, 1653, 3022, 3028, 3041, 3043, 3072, 3074, 3091, 3108, 3118, 3134, 3184, 3190, 3204, 3212, 3221
Zero-point energy: 625.6 kJ/mol
Entropy at 298.15 K (vibrations below 60 cm^-1 counted as 60): 479.6 J/(mol K)
Rotational constants (GHz): 1.646, 0.278, 0.267

28
CC[C@@H](Cl)CCOc1ccccc1
C -3.090 3.234 0.720
C -1.571 3.181 0.689
C -1.015 1.957 -0.013
Cl -1.511 1.971 -1.748
C 0.498 1.874 0.069
C 1.072 0.587 -0.476
O 0.547 -0.468 0.316
C 0.936 -1.737 0.010
C 1.813 -2.060 -1.021
C 2.147 -3.397 -1.238
C 1.619 -4.403 -0.443
C 0.739 -4.066 0.585
C 0.398 -2.744 0.813
H -3.497 2.334 1.182
H -3.498 3.310 -0.286
H -3.434 4.092 1.294
H -1.182 3.161 1.710
H -1.166 4.076 0.211
H -1.459 1.050 0.394
H 0.781 1.964 1.121
H 0.937 2.717 -0.468
H 2.163 0.599 -0.404
H 0.788 0.447 -1.521
H 2.235 -1.296 -1.655
H 2.829 -3.644 -2.039
H 1.885 -5.434 -0.619
H 0.318 -4.839 1.212
H -0.282 -2.466 1.605

## CC[C@@H](Cl)CCl, C4H8Cl2

Frequencies (harmonic, cm-1): 93, 118, 188, 223, 238, 300, 388, 465, 684, 763, 821, 851, 956, 1051, 1080, 1107, 1145, 1210, 1251, 1301, 1332, 1343, 1408, 1422, 1486, 1492, 1507, 1516, 3042, 3046, 3086, 3096, 3104, 3121, 3133, 3169
Zero-point energy: 302.3 kJ/mol
Entropy at 298.15 K (vibrations below 60 cm^-1 counted as 60): 362.5 J/(mol K)
Rotational constants (GHz): 3.120, 1.323, 0.973

14
CC[C@@H](Cl)CCl
C -1.339 1.369 -0.427
C 0.031 0.729 -0.268
C -0.030 -0.709 0.208
Cl -0.833 -1.741 -1.029
C 1.328 -1.337 0.449
Cl 2.150 -0.547 1.824
H -1.241 2.411 -0.726
H -1.889 1.341 0.513
H -1.929 0.852 -1.180
H 0.617 1.282 0.467
H 0.581 0.758 -1.211
H -0.641 -0.795 1.104
H 1.229 -2.387 0.700
H 1.966 -1.226 -0.424